Calculated positions (pm) and forces (nN, ±0.014), distorted molecules. Atoms in the order of the SMILES, hydrogens last

**S[C@@H]1CCCO1**

Energy above the relaxed shape: 29 zJ

14
positions, forces
S -59.9 -202.9 -119.8 -0.529 -0.265 0.067
C -54.8 -24.1 -98.4 2.953 1.659 0.546
C 96.2 16.0 -61.1 -1.578 -1.160 0.663
C 80.9 75.9 82.5 3.078 -0.586 -1.798
C -50.4 27.4 125.0 -1.306 -3.378 -0.783
O -131.5 26.8 6.4 -0.563 0.339 0.580
H -190.8 -205.4 -149.0 0.146 -0.240 -0.004
H -87.6 24.9 -189.1 -0.190 -0.080 -0.209
H 159.4 -73.0 -62.3 -0.118 0.008 0.220
H 139.9 84.8 -131.2 -0.089 0.611 -0.442
H 83.0 182.4 74.9 -0.088 1.183 0.077
H 165.0 44.7 146.8 -0.760 0.135 -0.259
H -45.3 -77.2 159.9 0.168 0.471 0.100
H -98.9 84.6 198.7 -1.120 1.301 1.241

**C#C/C=C\OCC(=C)[Si](C)(C)C**

Energy above the relaxed shape: 1086 zJ

28
positions, forces
C -17.9 -203.0 -391.9 -3.204 20.851 8.039
C -45.4 -84.4 -351.9 2.498 -11.857 -4.931
C -69.9 46.2 -325.7 -1.411 5.002 4.540
C -125.1 84.8 -203.6 4.433 4.466 -5.588
O -159.0 9.0 -106.0 0.848 -7.294 -7.527
C -190.2 64.3 3.4 -4.378 -0.372 14.232
C -75.4 102.9 92.0 2.653 -7.742 -3.314
C -69.9 211.8 154.3 -1.639 12.779 4.390
Si 68.1 -19.3 128.7 0.181 -2.965 -5.069
C 173.3 51.0 260.7 1.099 -9.936 0.925
C -20.1 -195.1 156.7 21.174 13.157 24.558
C 181.2 -46.6 -29.0 -6.487 10.584 0.606
H -10.7 -287.4 -428.0 1.256 -12.681 -5.074
H -28.7 131.1 -384.1 -0.746 -1.526 0.319
H -112.6 191.0 -175.6 -0.885 -0.589 -0.616
H -244.1 -18.3 66.3 1.221 1.686 -1.459
H -266.4 139.9 8.8 -0.462 1.542 -1.537
H 14.5 259.1 217.0 -2.187 -2.193 -1.401
H -158.4 289.6 139.2 2.790 -2.229 0.604
H 241.6 120.3 239.2 2.375 6.359 -0.900
H 111.8 43.1 346.3 0.052 1.680 2.397
H 264.0 -30.1 278.7 -3.942 1.556 -0.449
H -57.5 -183.3 254.3 -2.706 -0.753 1.265
H 65.0 -280.4 176.2 -1.889 3.542 -0.210
H -54.2 -234.1 92.3 -15.553 -13.315 -24.330
H 116.6 -80.4 -105.4 -0.731 -1.100 -1.698
H 212.2 66.1 -63.6 -0.835 -4.119 1.164
H 262.8 -99.1 -16.9 6.475 -4.535 1.059

**O=C[C@@H](CCc1ccccc1)B(O)O**

Energy above the relaxed shape: 60 zJ

27
positions, forces
O 146.9 33.1 182.3 4.294 5.132 2.462
C 94.8 -48.8 118.1 -8.706 -6.693 1.338
C 129.1 -103.4 -12.3 1.581 0.264 -1.880
C 127.3 11.1 -116.8 0.214 -0.015 -0.449
C -12.7 39.2 -172.5 -0.004 -0.043 -0.008
C -114.0 66.6 -64.8 -0.055 0.002 -0.006
C -111.2 186.7 6.2 0.069 0.011 0.006
C -199.9 209.8 110.5 -0.041 -0.023 0.002
C -293.5 112.8 145.3 0.003 0.000 -0.006
C -298.0 -6.8 74.9 0.045 0.022 -0.053
C -208.7 -29.4 -29.5 -0.045 0.013 0.024
B 279.9 -156.5 -4.2 0.217 -0.194 -0.307
O 323.1 -261.4 -79.8 -0.025 0.046 0.051
O 371.9 -94.8 72.9 -0.078 0.054 0.019
H -1.3 -101.3 169.8 2.477 1.138 -1.647
H 60.7 -182.4 -44.5 -0.113 0.226 0.475
H 167.9 100.6 -69.3 0.006 0.008 -0.025
H 193.6 -13.2 -200.1 -0.014 0.070 -0.054
H -6.7 124.3 -240.7 0.016 -0.016 0.016
H -45.4 -46.8 -231.5 0.011 0.023 0.025
H -37.9 262.2 -19.6 -0.018 -0.010 -0.004
H -196.0 303.2 164.6 0.004 0.017 0.015
H -362.5 130.7 226.6 0.003 0.001 0.004
H -370.7 -82.4 100.8 -0.006 -0.006 0.006
H -212.8 -122.7 -84.4 0.004 -0.009 -0.002
H 253.5 -302.1 -131.1 0.016 -0.013 -0.005
H 331.3 -23.9 124.5 0.145 -0.006 0.005

**CC(C)COCC(N)=O**

Energy above the relaxed shape: 622 zJ

22
positions, forces
C 85.7 -180.3 -111.9 7.646 6.200 5.981
C 104.3 -23.6 -110.5 5.389 0.951 -5.009
C 151.3 22.0 -259.8 -12.049 3.248 2.831
C -9.3 63.5 -73.5 -4.247 -11.748 4.200
O -34.3 10.2 72.3 -2.331 6.378 -2.061
C -149.1 96.6 125.6 1.151 -5.486 -0.768
C -168.5 59.9 277.0 23.225 -6.832 -18.164
N -53.0 -7.4 320.5 -9.693 3.355 11.027
O -258.1 94.5 325.6 -20.402 6.889 14.300
H 72.0 -198.0 -6.8 -0.129 -1.431 0.613
H 5.0 -202.6 -160.3 -7.277 -2.599 -5.043
H 179.1 -224.7 -147.1 -0.722 -0.158 -0.110
H 190.7 8.1 -47.3 -1.013 -1.019 -0.046
H 50.7 4.1 -319.0 3.282 -0.829 0.685
H 230.2 -21.5 -301.3 5.138 -3.008 -2.464
H 145.3 131.1 -274.4 1.601 -0.241 0.877
H 3.8 162.2 -80.4 1.000 6.082 0.128
H -104.2 25.7 -121.3 1.439 1.432 -0.163
H -135.1 203.2 116.2 0.446 0.371 -0.450
H -238.8 58.2 70.2 0.897 1.289 0.825
H -83.0 -36.8 419.4 2.557 0.193 -2.985
H 14.4 -54.6 276.8 4.094 -3.039 -4.201

**CCCC(=O)C(=O)C[SiH3]**

Energy above the relaxed shape: 838 zJ

21
positions, forces
C 221.2 6.8 290.8 -3.107 -9.729 -0.216
C 137.8 69.7 171.9 5.982 2.645 6.634
C 83.8 -30.0 92.1 -3.449 -12.658 -7.865
C 4.1 11.5 -36.4 6.993 -9.507 13.174
O 7.5 121.0 -52.6 -1.542 21.122 -4.803
C -32.9 -75.3 -134.3 -2.193 -6.692 -2.873
O -18.5 -194.5 -109.1 -0.717 0.069 -2.119
C -94.0 -8.3 -247.2 -6.421 -16.195 -2.980
Si -274.4 26.0 -225.9 -3.712 -0.066 -1.603
H 240.1 58.3 382.9 1.240 1.553 -0.426
H 136.4 -84.3 351.8 3.606 3.721 -3.103
H 305.4 -70.5 248.6 -2.749 3.632 2.124
H 64.1 121.3 231.3 -0.555 1.723 -1.189
H 218.4 126.1 121.3 -1.879 0.959 -0.069
H 157.5 -108.9 34.6 -1.353 3.157 2.779
H 19.5 -109.7 139.4 1.010 1.501 0.511
H -101.4 -96.5 -340.7 0.535 3.929 3.907
H -63.0 71.0 -285.8 5.767 10.754 -4.414
H -359.9 -95.8 -206.5 0.814 0.228 -0.350
H -296.0 98.3 -103.5 -0.024 1.036 0.821
H -341.8 102.7 -349.4 1.752 -1.184 2.060

**C[Si](C)(C)CO/C=C/C1CC1**

Energy above the relaxed shape: 907 zJ

29
positions, forces
C 224.0 257.6 167.1 -3.699 -1.337 10.240
Si 140.0 83.1 185.2 0.887 4.347 -0.014
C 261.0 -45.0 222.3 3.160 -2.336 -1.892
C 12.6 104.0 314.2 -4.047 -4.141 4.024
C 63.2 49.4 20.1 -4.371 7.779 -0.030
O -3.8 -63.2 24.8 -1.016 -6.381 4.903
C -56.7 -122.8 -76.4 -4.713 -2.018 -6.104
C -71.4 -70.3 -204.3 1.505 4.838 2.991
C -149.9 -100.6 -325.1 4.804 -7.201 9.339
C -272.4 -217.4 -273.6 10.901 7.396 -27.894
C -281.3 -75.0 -344.6 -6.066 -0.624 -4.465
H 144.5 332.6 167.1 0.638 0.138 -1.762
H 271.7 285.2 277.2 -1.364 -1.558 -4.052
H 300.5 250.9 103.2 4.110 1.120 -4.568
H 349.0 -50.8 149.7 -2.091 0.328 0.757
H 222.5 -147.4 228.9 -0.171 0.428 0.040
H 312.5 -23.1 312.8 0.292 0.267 1.756
H 34.1 124.6 423.5 0.650 0.798 -2.326
H -41.7 1.5 337.9 1.631 2.245 -1.525
H -74.5 162.7 282.5 0.689 0.485 0.085
H 133.0 42.8 -54.7 3.231 0.731 -3.345
H -24.0 130.2 -13.9 3.939 -1.514 1.100
H -106.6 -218.1 -41.6 1.024 1.711 -1.388
H -27.8 32.4 -223.8 0.207 -1.673 1.424
H -85.7 -154.2 -383.3 1.569 -1.597 -4.377
H -274.9 -283.0 -361.7 -0.502 -0.742 2.118
H -309.1 -230.7 -196.1 -8.749 -3.128 20.780
H -301.8 -68.5 -457.5 -0.949 -0.325 3.142
H -319.2 1.8 -285.3 -1.502 1.967 1.043